Conformers, calculated (isolated molecules, atoms numbered as in the SMILES, hydrogens last, from a machine-learned potential, ±0.004 eV)

**O=C(O)[C@H]1C[C@@H](O[C@H]2CCCNC2)[C@H](C(=O)CCOC(F)(F)F)C1**

conformer: shape | ΔE (eV)
1: O1-C2-O3-H25 -1°; O1-C2-C4-C5 -134°; C5-C6-O7-C8 -82°; C6-O7-C8-C9 159°; C6-C14-C15-O16 -90°; O7 on C8 axial | 0.000
2: O1-C2-O3-H25 1°; O1-C2-C4-C5 -93°; C5-C6-O7-C8 -144°; C6-O7-C8-C9 171°; C6-C14-C15-O16 -31°; O7 on C8 equatorial | 0.033
3: O1-C2-O3-H25 0°; O1-C2-C4-C5 -98°; C5-C6-O7-C8 -61°; C6-O7-C8-C9 172°; C6-C14-C15-O16 -84°; O7 on C8 equatorial | 0.066
4: O1-C2-O3-H25 1°; O1-C2-C4-C5 -99°; C5-C6-O7-C8 -80°; C6-O7-C8-C9 157°; C6-C14-C15-O16 137°; O7 on C8 equatorial | 0.102

**O=C(O)[C@H]1C[C@@H](O[C@@H]2CCCNC2)[C@H](C(=O)CCOC(F)(F)F)C1**

1: O1-C2-O3-H25 -1°; O1-C2-C4-C5 -17°; C5-C6-O7-C8 -72°; C6-O7-C8-C9 -136°; C6-C14-C15-O16 -85°; O7 on C8 equatorial | 0.000
2: O1-C2-O3-H25 0°; O1-C2-C4-C5 111°; C5-C6-O7-C8 -102°; C6-O7-C8-C9 -167°; C6-C14-C15-O16 -81°; O7 on C8 equatorial | 0.032
3: O1-C2-O3-H25 1°; O1-C2-C4-C5 -99°; C5-C6-O7-C8 -82°; C6-O7-C8-C9 -82°; C6-C14-C15-O16 -67°; O7 on C8 equatorial | 0.051
4: O1-C2-O3-H25 0°; O1-C2-C4-C5 14°; C5-C6-O7-C8 -101°; C6-O7-C8-C9 -173°; C6-C14-C15-O16 2°; O7 on C8 equatorial | 0.112
5: O1-C2-O3-H25 0°; O1-C2-C4-C5 114°; C5-C6-O7-C8 -71°; C6-O7-C8-C9 -135°; C6-C14-C15-O16 154°; O7 on C8 equatorial | 0.122

**NC[C@H]1CCNC[C@H]1N**

1: H10-N1-C2-C3 75°; N1-C2-C3-C4 163°; C7-C8-N9-H23 -65°; C2 on C3 axial; N9 on C8 equatorial; hydrogen bond N1-H···N9 2.27 Å | 0.000
2: H10-N1-C2-C3 -178°; N1-C2-C3-C4 165°; C7-C8-N9-H23 -150°; C2 on C3 axial; N9 on C8 equatorial; hydrogen bond N9-H···N1 2.16 Å | 0.053
3: H10-N1-C2-C3 54°; N1-C2-C3-C4 62°; C7-C8-N9-H23 62°; C2 on C3 axial; N9 on C8 equatorial | 0.099
4: H10-N1-C2-C3 67°; N1-C2-C3-C4 143°; C7-C8-N9-H23 61°; C2 on C3 axial; N9 on C8 equatorial | 0.144
5: H10-N1-C2-C3 -63°; N1-C2-C3-C4 -176°; C7-C8-N9-H23 -164° | 0.156

**NC[C@H]1CCNC[C@@H]1N**

1: H10-N1-C2-C3 168°; N1-C2-C3-C4 61°; C7-C8-N9-H23 58°; C2 on C3 equatorial; N9 on C8 equatorial | 0.000
2: H10-N1-C2-C3 -179°; N1-C2-C3-C4 -73°; C7-C8-N9-H23 168°; C2 on C3 equatorial; N9 on C8 equatorial | 0.009
3: H10-N1-C2-C3 60°; N1-C2-C3-C4 62°; C7-C8-N9-H23 61°; C2 on C3 equatorial; N9 on C8 equatorial | 0.020
4: H10-N1-C2-C3 171°; N1-C2-C3-C4 58°; C7-C8-N9-H23 174°; C2 on C3 equatorial; N9 on C8 equatorial | 0.035
5: H10-N1-C2-C3 61°; N1-C2-C3-C4 -64°; C7-C8-N9-H23 176°; C2 on C3 equatorial; N9 on C8 equatorial | 0.037

**N#C[C@H](Nc1ccc([N+](=O)[O-])cc1)C(=O)O**

1: C2-C3-N4-C5 57°; C3-N4-C5-C6 -166°; C7-C8-N9-O10 0°; C2-C3-C14-O15 108°; C3-C14-O16-H23 177° | 0.000
2: C2-C3-N4-C5 85°; C3-N4-C5-C6 161°; C7-C8-N9-O10 0°; C2-C3-C14-O15 129°; C3-C14-O16-H23 -180°; hydrogen bond N4-H···O15 2.15 Å | 0.002
3: C2-C3-N4-C5 -179°; C3-N4-C5-C6 163°; C7-C8-N9-O10 180°; C2-C3-C14-O15 -100°; C3-C14-O16-H23 -180° | 0.085
4: C2-C3-N4-C5 62°; C3-N4-C5-C6 -164°; C7-C8-N9-O10 1°; C2-C3-C14-O15 -97°; C3-C14-O16-H23 -179° | 0.091
5: C2-C3-N4-C5 -74°; C3-N4-C5-C6 20°; C7-C8-N9-O10 180°; C2-C3-C14-O15 159°; C3-C14-O16-H23 -177° | 0.111

**CC(=O)Cc1cccnc1C=O**

1: C1-C2-C4-C5 -161°; C2-C4-C5-C6 -111°; N9-C10-C11-O12 -180° | 0.000
2: C1-C2-C4-C5 -82°; C2-C4-C5-C6 -76°; N9-C10-C11-O12 172° | 0.064
3: C1-C2-C4-C5 -74°; C2-C4-C5-C6 -77°; N9-C10-C11-O12 171° | 0.064